Bond strengths (calculated, gas phase, 298.15 K, machine-learned potential, ±0.6 kcal/mol):

Cc1cccc(S(=O)(=O)NCS(C)(=O)=O)c1:

bond: radicals formed, bond dissociation enthalpy (kcal/mol)
C-H: Cc1cc[c]c(S(=O)(=O)NCS(C)(=O)=O)c1 + hydrogen atom ([H]), 114.6
C-H: Cc1[c]c(S(=O)(=O)NCS(C)(=O)=O)ccc1 + hydrogen atom ([H]), 114.3
C-H: Cc1c[c]cc(S(=O)(=O)NCS(C)(=O)=O)c1 + hydrogen atom ([H]), 113.2
C-H: Cc1[c]ccc(S(=O)(=O)NCS(C)(=O)=O)c1 + hydrogen atom ([H]), 113.0
C-H: [CH2]S(=O)(=O)CNS(=O)(=O)c1cccc(C)c1 + hydrogen atom ([H]), 104.8
C-C: methyl radical ([CH3]) + CS(=O)(=O)CNS(=O)(=O)c1c[c]ccc1, 104.4
N-H: Cc1cccc(S(=O)(=O)[N]CS(C)(=O)=O)c1 + hydrogen atom ([H]), 103.9
C-H: Cc1cccc(S(=O)(=O)N[CH]S(C)(=O)=O)c1 + hydrogen atom ([H]), 93.4
C-N: Cc1cccc(S([NH])(=O)=O)c1 + [CH2]S(C)(=O)=O, 91.5
C-H: [CH2]c1cccc(S(=O)(=O)NCS(C)(=O)=O)c1 + hydrogen atom ([H]), 90.3
C-S: Cc1c[c]ccc1 + CS(=O)(=O)CN[S](=O)=O, 87.1
N-S: Cc1cccc([S](=O)=O)c1 + CS(=O)(=O)C[NH], 74.2
C-S: Cc1cccc(S(=O)(=O)NC[S](=O)=O)c1 + methyl radical ([CH3]), 70.4
C-S: [CH2]NS(=O)(=O)c1cccc(C)c1 + C[S](=O)=O, 66.5

Cc1cccc(S(=O)(=O)NCc2ccccc2)c1:

C-H: Cc1[c]c(S(=O)(=O)NCc2ccccc2)ccc1 + hydrogen atom ([H]), 114.9
C-H: Cc1cc[c]c(S(=O)(=O)NCc2ccccc2)c1 + hydrogen atom ([H]), 114.7
C-H: Cc1cccc(S(=O)(=O)NCc2[c]cccc2)c1 + hydrogen atom ([H]), 113.3
C-H: Cc1c[c]cc(S(=O)(=O)NCc2ccccc2)c1 + hydrogen atom ([H]), 112.9
C-H: Cc1[c]ccc(S(=O)(=O)NCc2ccccc2)c1 + hydrogen atom ([H]), 112.8
C-H: Cc1cccc(S(=O)(=O)NCc2cc[c]cc2)c1 + hydrogen atom ([H]), 112.8
C-H: Cc1cccc(S(=O)(=O)NCc2c[c]ccc2)c1 + hydrogen atom ([H]), 112.7
C-C: methyl radical ([CH3]) + O=S(=O)(NCc1ccccc1)c1c[c]ccc1, 104.5
N-H: Cc1cccc(S(=O)(=O)[N]Cc2ccccc2)c1 + hydrogen atom ([H]), 102.9
C-C: [CH2]NS(=O)(=O)c1cccc(C)c1 + phenyl radical ([c]1ccccc1), 99.5
C-H: [CH2]c1cccc(S(=O)(=O)NCc2ccccc2)c1 + hydrogen atom ([H]), 90.2
C-S: Cc1c[c]ccc1 + O=[S](=O)NCc1ccccc1, 86.4
C-H: Cc1cccc(S(=O)(=O)N[CH]c2ccccc2)c1 + hydrogen atom ([H]), 85.0
C-N: Cc1cccc(S([NH])(=O)=O)c1 + benzyl radical ([CH2]c1ccccc1), 78.7
N-S: Cc1cccc([S](=O)=O)c1 + [NH]Cc1ccccc1, 76.1

N#CCNS(=O)(=O)c1cccc(C#N)c1:

C-C: N#CCNS(=O)(=O)c1c[c]ccc1 + [C]#N, 132.1
C-H: N#CCNS(=O)(=O)c1[c]c(C#N)ccc1 + hydrogen atom ([H]), 115.9
C-H: N#CCNS(=O)(=O)c1cc[c]c(C#N)c1 + hydrogen atom ([H]), 115.1
C-H: N#CCNS(=O)(=O)c1[c]ccc(C#N)c1 + hydrogen atom ([H]), 114.6
C-H: N#CCNS(=O)(=O)c1c[c]cc(C#N)c1 + hydrogen atom ([H]), 114.1
C-C: [C]#N + [CH2]NS(=O)(=O)c1cccc(C#N)c1, 111.5
N-H: N#CC[N]S(=O)(=O)c1cccc(C#N)c1 + hydrogen atom ([H]), 103.7
C-H: N#C[CH]NS(=O)(=O)c1cccc(C#N)c1 + hydrogen atom ([H]), 87.6
C-S: N#CCN[S](=O)=O + N#Cc1c[c]ccc1, 85.2
C-N: [CH2]C#N + N#Cc1cccc(S([NH])(=O)=O)c1, 78.8
N-S: N#CC[NH] + N#Cc1cccc([S](=O)=O)c1, 74.5

N#CCNS(=O)(=O)c1cccc(C(=O)O)c1:

C-H: N#CCNS(=O)(=O)c1[c]c(C(=O)O)ccc1 + hydrogen atom ([H]), 115.4
C-H: N#CCNS(=O)(=O)c1[c]ccc(C(=O)O)c1 + hydrogen atom ([H]), 115.0
C-H: N#CCNS(=O)(=O)c1cc[c]c(C(=O)O)c1 + hydrogen atom ([H]), 114.5
C-H: N#CCNS(=O)(=O)c1c[c]cc(C(=O)O)c1 + hydrogen atom ([H]), 113.7
C-C: [C]#N + [CH2]NS(=O)(=O)c1cccc(C(=O)O)c1, 111.6
O-H: N#CCNS(=O)(=O)c1cccc(C([O])=O)c1 + hydrogen atom ([H]), 110.5
C-O: N#CCNS(=O)(=O)c1cccc([C]=O)c1 + hydroxyl radical ([OH]), 110.3
C-C: N#CCNS(=O)(=O)c1c[c]ccc1 + O=[C]O, 106.5
N-H: N#CC[N]S(=O)(=O)c1cccc(C(=O)O)c1 + hydrogen atom ([H]), 103.3
C-H: N#C[CH]NS(=O)(=O)c1cccc(C(=O)O)c1 + hydrogen atom ([H]), 87.1
C-S: N#CCN[S](=O)=O + O=C(O)c1c[c]ccc1, 86.0
C-N: [CH2]C#N + [NH]S(=O)(=O)c1cccc(C(=O)O)c1, 78.6
N-S: N#CC[NH] + O=C(O)c1cccc([S](=O)=O)c1, 74.2

N#CCNS(=O)(=O)c1cccc(C2CC2)c1:

C-H: N#CCNS(=O)(=O)c1[c]ccc(C2CC2)c1 + hydrogen atom ([H]), 114.6
C-H: N#CCNS(=O)(=O)c1[c]c(C2CC2)ccc1 + hydrogen atom ([H]), 114.4
C-C: N#CCNS(=O)(=O)c1c[c]ccc1 + [CH]1CC1, 113.7
C-H: N#CCNS(=O)(=O)c1cc[c]c(C2CC2)c1 + hydrogen atom ([H]), 113.5
C-H: N#CCNS(=O)(=O)c1c[c]cc(C2CC2)c1 + hydrogen atom ([H]), 113.1
C-C: [C]#N + [CH2]NS(=O)(=O)c1cccc(C2CC2)c1, 111.8
C-H: N#CCNS(=O)(=O)c1cccc(C2[CH]C2)c1 + hydrogen atom ([H]), 108.3
N-H: N#CC[N]S(=O)(=O)c1cccc(C2CC2)c1 + hydrogen atom ([H]), 102.5
C-H: N#CCNS(=O)(=O)c1cccc([C]2CC2)c1 + hydrogen atom ([H]), 97.6
C-S: N#CCN[S](=O)=O + [c]1cccc(C2CC2)c1, 87.0
C-H: N#C[CH]NS(=O)(=O)c1cccc(C2CC2)c1 + hydrogen atom ([H]), 86.3
C-N: [CH2]C#N + [NH]S(=O)(=O)c1cccc(C2CC2)c1, 78.5
N-S: N#CC[NH] + O=[S](=O)c1cccc(C2CC2)c1, 73.7

N#CCNS(=O)(=O)c1cccc(Cl)c1:

C-H: N#CCNS(=O)(=O)c1[c]c(Cl)ccc1 + hydrogen atom ([H]), 115.9
C-H: N#CCNS(=O)(=O)c1cc[c]c(Cl)c1 + hydrogen atom ([H]), 115.0
C-H: N#CCNS(=O)(=O)c1[c]ccc(Cl)c1 + hydrogen atom ([H]), 114.9
C-H: N#CCNS(=O)(=O)c1c[c]cc(Cl)c1 + hydrogen atom ([H]), 113.6
C-C: [C]#N + [CH2]NS(=O)(=O)c1cccc(Cl)c1, 111.7
N-H: N#CC[N]S(=O)(=O)c1cccc(Cl)c1 + hydrogen atom ([H]), 103.4
C-Cl: N#CCNS(=O)(=O)c1c[c]ccc1 + chlorine atom ([Cl]), 96.5
C-H: N#C[CH]NS(=O)(=O)c1cccc(Cl)c1 + hydrogen atom ([H]), 87.2
C-S: N#CCN[S](=O)=O + Clc1c[c]ccc1, 85.7
C-N: [CH2]C#N + [NH]S(=O)(=O)c1cccc(Cl)c1, 78.7
N-S: N#CC[NH] + O=[S](=O)c1cccc(Cl)c1, 74.2

N#CCNS(=O)(=O)c1cccc(N)c1:

C-H: N#CCNS(=O)(=O)c1[c]ccc(N)c1 + hydrogen atom ([H]), 115.7
C-H: N#CCNS(=O)(=O)c1[c]c(N)ccc1 + hydrogen atom ([H]), 114.8
C-H: N#CCNS(=O)(=O)c1cc[c]c(N)c1 + hydrogen atom ([H]), 113.7
C-H: N#CCNS(=O)(=O)c1c[c]cc(N)c1 + hydrogen atom ([H]), 113.2
C-C: [C]#N + [CH2]NS(=O)(=O)c1cccc(N)c1, 111.9
C-N: N#CCNS(=O)(=O)c1c[c]ccc1 + amino radical ([NH2]), 105.6
N-H: N#CC[N]S(=O)(=O)c1cccc(N)c1 + hydrogen atom ([H]), 103.0
N-H: N#CCNS(=O)(=O)c1cccc([NH])c1 + hydrogen atom ([H]), 93.1
C-S: N#CCN[S](=O)=O + Nc1c[c]ccc1, 87.3
C-H: N#C[CH]NS(=O)(=O)c1cccc(N)c1 + hydrogen atom ([H]), 86.7
C-N: [CH2]C#N + [NH]S(=O)(=O)c1cccc(N)c1, 78.7
N-S: N#CC[NH] + Nc1cccc([S](=O)=O)c1, 73.9

N#CCNS(=O)(=O)c1cccc([N+](=O)[O-])c1:

C-H: N#CCNS(=O)(=O)c1[c]c([N+](=O)[O-])ccc1 + hydrogen atom ([H]), 116.8
C-H: N#CCNS(=O)(=O)c1cc[c]c([N+](=O)[O-])c1 + hydrogen atom ([H]), 116.2
C-H: N#CCNS(=O)(=O)c1[c]ccc([N+](=O)[O-])c1 + hydrogen atom ([H]), 114.8
C-H: N#CCNS(=O)(=O)c1c[c]cc([N+](=O)[O-])c1 + hydrogen atom ([H]), 114.2
C-C: [C]#N + [CH2]NS(=O)(=O)c1cccc([N+](=O)[O-])c1, 111.6
N-H: N#CC[N]S(=O)(=O)c1cccc([N+](=O)[O-])c1 + hydrogen atom ([H]), 103.9
C-H: N#C[CH]NS(=O)(=O)c1cccc([N+](=O)[O-])c1 + hydrogen atom ([H]), 87.8
C-S: N#CCN[S](=O)=O + O=[N+]([O-])c1c[c]ccc1, 85.1
C-N: [CH2]C#N + [NH]S(=O)(=O)c1cccc([N+](=O)[O-])c1, 78.9
N-S: N#CC[NH] + O=[N+]([O-])c1cccc([S](=O)=O)c1, 74.7
C-N: N#CCNS(=O)(=O)c1c[c]ccc1 + O=[N+][O-], 71.9